Calculated bond strengths (isolated molecules, 298.15 K, ±0.6 kcal/mol)

O=C(O)c1cc2cccc(O)c2[nH]1:

bond: radicals formed | bond dissociation enthalpy (kcal/mol)
- O-H: [O]c1cccc2cc(C(=O)O)[nH]c12 + hydrogen atom, [H] | 80.9
- N-H: O=C(O)C1=Cc2cccc(O)c2[N]1 + hydrogen atom, [H] | 91.3
- C-O: O=[C]c1cc2cccc(O)c2[nH]1 + hydroxyl radical, [OH] | 110.0
- O-H: [O]C(=O)c1cc2cccc(O)c2[nH]1 + hydrogen atom, [H] | 111.4
- C-O: O=C(O)c1cc2ccc[c]c2[nH]1 + hydroxyl radical, [OH] | 112.1
- C-H: O=C(O)c1cc2c[c]cc(O)c2[nH]1 + hydrogen atom, [H] | 113.1
- C-H: O=C(O)c1cc2cc[c]c(O)c2[nH]1 + hydrogen atom, [H] | 113.8
- C-H: O=C(O)c1cc2[c]ccc(O)c2[nH]1 + hydrogen atom, [H] | 114.3
- C-C: O=[C]O + Oc1cccc2c[c][nH]c12 | 115.5
- C-H: O=C(O)c1[c]c2cccc(O)c2[nH]1 + hydrogen atom, [H] | 120.8

CP(C)c1cc(-c2ccc([N+](=O)[O-])cc2)on1:

- C-P: methyl radical, [CH3] + C[P]c1cc(-c2ccc([N+](=O)[O-])cc2)on1 | 71.6
- C-N: CP(C)c1cc(-c2cc[c]cc2)on1 + O=[N+][O-] | 73.2
- C-P: C[P]C + O=[N+]([O-])c1ccc(-c2c[c]no2)cc1 | 91.8
- C-H: [CH2]P(C)c1cc(-c2ccc([N+](=O)[O-])cc2)on1 + hydrogen atom, [H] | 99.1
- C-H: CP(C)c1cc(-c2[c]cc([N+](=O)[O-])cc2)on1 + hydrogen atom, [H] | 113.7
- C-H: CP(C)c1cc(-c2c[c]c([N+](=O)[O-])cc2)on1 + hydrogen atom, [H] | 115.9
- C-H: CP(C)c1[c]c(-c2ccc([N+](=O)[O-])cc2)on1 + hydrogen atom, [H] | 120.6
- C-C: CP(C)c1c[c]on1 + O=[N+]([O-])c1cc[c]cc1 | 125.9

C#CC1CCC(C)CC1:

- C-H: C#C[C]1CCC(C)CC1 + hydrogen atom, [H] | 87.3
- C-C: C#CC1CC[CH]CC1 + methyl radical, [CH3] | 89.5
- C-H: C#CC1CC[C](C)CC1 + hydrogen atom, [H] | 97.4
- C-H: C#CC1C[CH]C(C)CC1 + hydrogen atom, [H] | 99.3
- C-H: C#CC1[CH]CC(C)CC1 + hydrogen atom, [H] | 100.0
- C-H: C#CC1CCC([CH2])CC1 + hydrogen atom, [H] | 101.8
- C-C: [C]#C + CC1CC[CH]CC1 | 124.6
- C-H: [C]#CC1CCC(C)CC1 + hydrogen atom, [H] | 133.0

O=C1OCC(c2ccco2)C1c1ccccc1:

- C-H: O=C1OCC(c2ccco2)[C]1c1ccccc1 + hydrogen atom, [H] | 83.4
- C-H: O=C1OC[C](c2ccco2)C1c1ccccc1 + hydrogen atom, [H] | 84.3
- C-H: O=C1O[CH]C(c2ccco2)C1c1ccccc1 + hydrogen atom, [H] | 98.3
- C-C: O=C1[CH]C(c2ccco2)CO1 + phenyl radical, [c]1ccccc1 | 99.3
- C-C: O=C1OC[CH]C1c1ccccc1 + [c]1ccco1 | 112.2
- C-H: O=C1OCC(c2ccco2)C1c1c[c]ccc1 + hydrogen atom, [H] | 112.8
- C-H: O=C1OCC(c2ccco2)C1c1cc[c]cc1 + hydrogen atom, [H] | 112.9
- C-H: O=C1OCC(c2ccco2)C1c1[c]cccc1 + hydrogen atom, [H] | 113.1
- C-H: O=C1OCC(c2cc[c]o2)C1c1ccccc1 + hydrogen atom, [H] | 120.0
- C-H: O=C1OCC(c2c[c]co2)C1c1ccccc1 + hydrogen atom, [H] | 120.1
- C-H: O=C1OCC(c2[c]cco2)C1c1ccccc1 + hydrogen atom, [H] | 120.4